Deprotonation enthalpies (computed, isolated molecules, 298.15 K, machine-learned potential, ±0.02 eV):

ONC12CCCCC1CSCC2:

{"ion_formed": "[O-]NC12CCCCC1CSCC2", "atom": "O", "deprotonation_enthalpy_ev": 16.028}
{"ion_formed": "O[N-]C12CCCCC1CSCC2", "atom": "N", "deprotonation_enthalpy_ev": 16.365}

CS(=O)(=O)OCCl:

{"ion_formed": "[CH2-]S(=O)(=O)OCCl", "atom": "C", "deprotonation_enthalpy_ev": 15.313}